Distorted molecules, calculated positions (Å), displacements from the relaxed shape (Å), forces (eV/Å, ±0.009) and work on the way back, half of force times distance (eV). Atoms in the order of the SMILES, hydrogens last

CCCC(=O)[C@H](O)c1ccc(C(F)(F)F)cc1:

C1: at (2.312, -0.517, -0.995); moved by (0.000, 0.000, 0.000); force (0.007, 0.004, -0.003); work (0.000)
C2: at (2.022, -1.994, -1.222); moved by (0.000, 0.000, 0.000); force (0.013, -0.020, 0.011); work (0.000)
C3: at (0.628, -2.387, -0.745); moved by (0.000, 0.000, 0.000); force (0.001, -0.010, -0.010); work (0.000)
C4: at (-0.464, -1.746, -1.560); moved by (0.000, 0.000, 0.000); force (-0.006, 0.012, 0.031); work (0.000)
O5: at (-0.406, -1.647, -2.766); moved by (0.000, 0.000, 0.000); force (0.006, 0.001, -0.041); work (0.000)
C6: at (-1.706, -1.212, -0.843); moved by (0.000, 0.000, 0.000); force (0.004, -0.050, 0.031); work (0.000)
O7: at (-2.662, -0.830, -1.787); moved by (0.000, 0.000, 0.000); force (-0.014, 0.010, 0.023); work (0.000)
C8: at (-1.297, -0.053, 0.042); moved by (0.000, 0.000, 0.000); force (0.076, 0.184, 0.257); work (0.000)
C9: at (-1.112, -0.227, 1.410); moved by (0.000, 0.000, 0.000); force (0.430, 0.650, 1.500); work (0.000)
C10: at (-0.669, 0.818, 2.289); moved by (0.012, -0.011, 0.084); force (-0.932, 0.858, -6.912); work (0.301)
C11: at (-0.435, 2.065, 1.623); moved by (0.000, 0.000, 0.000); force (-0.040, -0.994, 1.398); work (0.000)
C12: at (-0.009, 3.226, 2.472); moved by (0.000, 0.000, 0.000); force (-0.010, 0.061, -0.143); work (0.000)
F13: at (0.590, 2.829, 3.599); moved by (0.000, 0.000, 0.000); force (0.007, -0.001, 0.030); work (0.000)
F14: at (0.846, 4.026, 1.826); moved by (0.000, 0.000, 0.000); force (0.050, 0.071, -0.004); work (0.000)
F15: at (-1.053, 3.986, 2.832); moved by (0.000, 0.000, 0.000); force (-0.015, 0.026, 0.025); work (0.000)
C16: at (-0.633, 2.254, 0.258); moved by (0.000, 0.000, 0.000); force (-0.046, -0.227, 0.187); work (0.000)
C17: at (-1.064, 1.196, -0.528); moved by (0.000, 0.000, 0.000); force (0.002, 0.010, -0.023); work (0.000)
H18: at (1.620, 0.110, -1.558); moved by (0.000, 0.000, 0.000); force (0.005, -0.002, 0.005); work (0.000)
H19: at (3.321, -0.263, -1.313); moved by (0.000, 0.000, 0.000); force (-0.007, -0.004, 0.003); work (0.000)
H20: at (2.214, -0.256, 0.060); moved by (0.000, 0.000, 0.000); force (-0.007, 0.003, -0.005); work (0.000)
H21: at (2.754, -2.602, -0.690); moved by (0.000, 0.000, 0.000); force (-0.011, 0.009, -0.007); work (0.000)
H22: at (2.110, -2.236, -2.281); moved by (0.000, 0.000, 0.000); force (0.002, 0.007, -0.006); work (0.000)
H23: at (0.480, -3.466, -0.847); moved by (0.000, 0.000, 0.000); force (0.002, 0.006, 0.001); work (0.000)
H24: at (0.495, -2.143, 0.309); moved by (0.000, 0.000, 0.000); force (-0.003, 0.004, 0.010); work (0.000)
H25: at (-2.096, -2.017, -0.209); moved by (0.000, 0.000, 0.000); force (-0.001, 0.009, 0.003); work (0.000)
H26: at (-2.251, -0.989, -2.650); moved by (0.000, 0.000, 0.000); force (0.016, 0.001, -0.015); work (0.000)
H27: at (-1.312, -1.190, 1.861); moved by (0.000, 0.000, 0.000); force (-0.047, -0.117, -0.099); work (0.000)
H28: at (-0.538, 0.691, 3.267); moved by (0.000, 0.000, 0.000); force (0.503, -0.486, 3.717); work (0.000)
H29: at (-0.446, 3.223, -0.184); moved by (0.000, 0.000, 0.000); force (0.013, -0.014, 0.047); work (0.000)
H30: at (-1.231, 1.336, -1.587); moved by (0.000, 0.000, 0.000); force (0.001, -0.001, -0.011); work (0.000)

Sum of the work: 0.301 eV. Energy above the relaxed shape: 0.289 eV

CC[C@H]1N[C@@H]1CN:

C1: at (0.642, -0.159, 2.727); moved by (0.012, -0.017, -0.035); force (-0.409, 0.466, 1.002); work (0.024)
C2: at (0.886, 0.598, 1.452); moved by (-0.019, -0.001, -0.009); force (0.346, -0.316, -0.412); work (0.001)
C3: at (0.157, -0.026, 0.290); moved by (-0.015, -0.003, -0.017); force (0.637, 0.368, 0.184); work (0.007)
N4: at (-1.245, 0.288, 0.214); moved by (0.017, -0.022, 0.006); force (-0.453, 0.737, -0.439); work (0.013)
C5: at (-0.332, 0.773, -0.859); moved by (-0.003, -0.006, -0.035); force (0.227, 1.655, 1.466); work (0.031)
C6: at (-0.436, 0.211, -2.226); moved by (0.002, -0.007, -0.004); force (-0.802, 0.162, -0.901); work (0.000)
N7: at (-0.681, -1.226, -2.215); moved by (0.003, -0.004, -0.009); force (0.592, -0.768, -0.312); work (-0.004)
H8: at (1.025, -1.168, 2.678); moved by (0.057, 0.008, -0.022); force (-0.107, -0.360, -0.050); work (0.004)
H9: at (-0.438, -0.148, 2.937); moved by (0.001, 0.001, -0.031); force (0.325, -0.329, -0.049); work (-0.001)
H10: at (1.125, 0.322, 3.595); moved by (-0.013, -0.006, -0.009); force (-0.105, -0.126, -0.421); work (-0.003)
H11: at (0.548, 1.612, 1.577); moved by (-0.032, -0.025, 0.027); force (-0.126, 0.489, -0.096); work (0.005)
H12: at (1.954, 0.617, 1.241); moved by (-0.022, 0.006, -0.008); force (0.153, 0.116, -0.105); work (0.001)
H13: at (0.414, -1.050, 0.095); moved by (-0.008, 0.007, -0.001); force (0.171, -0.407, -0.123); work (0.002)
H14: at (-1.719, -0.498, -0.193); moved by (0.018, 0.003, -0.015); force (-0.340, -0.485, -0.092); work (0.003)
H15: at (-0.152, 1.898, -0.806); moved by (-0.002, 0.051, -0.014); force (-0.244, -1.633, -0.156); work (0.040)
H16: at (0.452, 0.488, -2.784); moved by (-0.006, -0.012, 0.001); force (0.271, 0.092, -0.184); work (0.001)
H17: at (-1.291, 0.693, -2.743); moved by (-0.004, -0.001, -0.029); force (0.396, -0.230, 0.266); work (0.005)
H18: at (0.219, -1.728, -2.142); moved by (0.038, 0.006, -0.032); force (-0.832, 0.336, -0.077); work (0.014)
H19: at (-1.116, -1.533, -3.090); moved by (-0.013, -0.015, -0.015); force (0.297, 0.235, 0.500); work (0.007)

Sum of the work: 0.151 eV. Energy above the relaxed shape: 0.153 eV